Conformers, calculated (isolated molecules, atoms numbered as in the SMILES, hydrogens last, from a machine-learned potential, ±0.4 kJ/mol)

**CC(=O)CCOCc1ccc(C(F)(F)F)cc1**

conformer: shape | relative energy (kJ/mol)
1: C1-C2-C4-C5 156°; C2-C4-C5-O6 -69°; C4-C5-O6-C7 -179°; C5-O6-C7-C8 -72°; O6-C7-C8-C9 158° | 0.0
2: C1-C2-C4-C5 158°; C2-C4-C5-O6 -84°; C4-C5-O6-C7 74°; C5-O6-C7-C8 -92°; O6-C7-C8-C9 149° | 0.1
3: C1-C2-C4-C5 -114°; C2-C4-C5-O6 63°; C4-C5-O6-C7 -175°; C5-O6-C7-C8 -70°; O6-C7-C8-C9 -47° | 3.6
4: C1-C2-C4-C5 -175°; C2-C4-C5-O6 -177°; C4-C5-O6-C7 -178°; C5-O6-C7-C8 71°; O6-C7-C8-C9 -129° | 4.5
5: C1-C2-C4-C5 -177°; C2-C4-C5-O6 -177°; C4-C5-O6-C7 -179°; C5-O6-C7-C8 -177°; O6-C7-C8-C9 -166° | 5.2

**CC(=O)CCOCc1ccc(C)cc1**

1: C1-C2-C4-C5 -110°; C2-C4-C5-O6 61°; C4-C5-O6-C7 -174°; C5-O6-C7-C8 68°; O6-C7-C8-C9 39° | 0.0
2: C1-C2-C4-C5 108°; C2-C4-C5-O6 -62°; C4-C5-O6-C7 177°; C5-O6-C7-C8 67°; O6-C7-C8-C9 55° | 0.7
3: C1-C2-C4-C5 47°; C2-C4-C5-O6 61°; C4-C5-O6-C7 -175°; C5-O6-C7-C8 73°; O6-C7-C8-C9 62° | 1.4
4: C1-C2-C4-C5 173°; C2-C4-C5-O6 179°; C4-C5-O6-C7 180°; C5-O6-C7-C8 -67°; O6-C7-C8-C9 126° | 2.2
5: C1-C2-C4-C5 175°; C2-C4-C5-O6 179°; C4-C5-O6-C7 178°; C5-O6-C7-C8 -68°; O6-C7-C8-C9 127° | 2.3

**CC(=O)CCOCc1ccncc1**

1: C1-C2-C4-C5 122°; C2-C4-C5-O6 -60°; C4-C5-O6-C7 178°; C5-O6-C7-C8 -72°; O6-C7-C8-C9 -23° | 0.0
2: C1-C2-C4-C5 -177°; C2-C4-C5-O6 -178°; C4-C5-O6-C7 -180°; C5-O6-C7-C8 -177°; O6-C7-C8-C9 9° | 3.3
3: C1-C2-C4-C5 -112°; C2-C4-C5-O6 60°; C4-C5-O6-C7 -179°; C5-O6-C7-C8 171°; O6-C7-C8-C9 -39° | 3.4
4: C1-C2-C4-C5 173°; C2-C4-C5-O6 179°; C4-C5-O6-C7 180°; C5-O6-C7-C8 -70°; O6-C7-C8-C9 -46° | 3.6
5: C1-C2-C4-C5 -49°; C2-C4-C5-O6 -61°; C4-C5-O6-C7 178°; C5-O6-C7-C8 -72°; O6-C7-C8-C9 123° | 5.0

**CC(=O)COCC(C)=O**

1: C1-C2-C4-O5 3°; C2-C4-O5-C6 -179°; C4-O5-C6-C7 179°; O5-C6-C7-C8 -3° | 0.0
2: C1-C2-C4-O5 179°; C2-C4-O5-C6 -75°; C4-O5-C6-C7 157°; O5-C6-C7-C8 -25° | 0.4
3: C1-C2-C4-O5 179°; C2-C4-O5-C6 76°; C4-O5-C6-C7 -163°; O5-C6-C7-C8 24° | 0.5
4: C1-C2-C4-O5 171°; C2-C4-O5-C6 73°; C4-O5-C6-C7 74°; O5-C6-C7-C8 172° | 2.0
5: C1-C2-C4-O5 174°; C2-C4-O5-C6 73°; C4-O5-C6-C7 73°; O5-C6-C7-C8 174° | 2.1

**CC(=O)COCC(C)C**

1: C1-C2-C4-O5 -4°; C2-C4-O5-C6 177°; C4-O5-C6-C7 -180°; O5-C6-C7-C8 60° | 0.0
2: C1-C2-C4-O5 -11°; C2-C4-O5-C6 176°; C4-O5-C6-C7 179°; O5-C6-C7-C8 59° | 0.0
3: C1-C2-C4-O5 12°; C2-C4-O5-C6 -176°; C4-O5-C6-C7 -179°; O5-C6-C7-C8 64° | 1.3
4: C1-C2-C4-O5 30°; C2-C4-O5-C6 77°; C4-O5-C6-C7 -176°; O5-C6-C7-C8 -61° | 2.4
5: C1-C2-C4-O5 -177°; C2-C4-O5-C6 -76°; C4-O5-C6-C7 178°; O5-C6-C7-C8 175° | 4.5

**CC(=O)COCCO**

1: C1-C2-C4-O5 -175°; C2-C4-O5-C6 -98°; C4-O5-C6-C7 70°; O5-C6-C7-O8 60°; C6-C7-O8-H18 -69°; hydrogen bond O8-H···O3 2.00 Å | 0.0
2: C1-C2-C4-O5 10°; C2-C4-O5-C6 -179°; C4-O5-C6-C7 176°; O5-C6-C7-O8 -62°; C6-C7-O8-H18 54° | 1.8
3: C1-C2-C4-O5 -178°; C2-C4-O5-C6 -75°; C4-O5-C6-C7 -175°; O5-C6-C7-O8 60°; C6-C7-O8-H18 -53° | 3.4
4: C1-C2-C4-O5 -34°; C2-C4-O5-C6 -76°; C4-O5-C6-C7 -176°; O5-C6-C7-O8 61°; C6-C7-O8-H18 -52° | 3.7
5: C1-C2-C4-O5 -177°; C2-C4-O5-C6 -175°; C4-O5-C6-C7 174°; O5-C6-C7-O8 -60°; C6-C7-O8-H18 54° | 8.6